Conformers (calculated, isolated molecules, atoms numbered as in the SMILES, hydrogens last, from a machine-learned potential, ±0.004 eV)

C=CO[C@@H](/C=C/C(F)F)[S@](C)=O:

| conformer | shape | ΔE (eV) |
| --- | --- | --- |
| 1 | C1-C2-O3-C4 -10°; C2-O3-C4-C5 88°; O3-C4-C5-C6 -1°; C5-C6-C7-F8 122°; O3-C4-S10-C11 -61° | 0.000 |
| 2 | C1-C2-O3-C4 166°; C2-O3-C4-C5 162°; O3-C4-C5-C6 -4°; C5-C6-C7-F8 123°; O3-C4-S10-C11 -63° | 0.018 |
| 3 | C1-C2-O3-C4 6°; C2-O3-C4-C5 157°; O3-C4-C5-C6 -4°; C5-C6-C7-F8 -124°; O3-C4-S10-C11 -67° | 0.026 |
| 4 | C1-C2-O3-C4 -9°; C2-O3-C4-C5 88°; O3-C4-C5-C6 0°; C5-C6-C7-F8 -123°; O3-C4-S10-C11 -64° | 0.036 |
| 5 | C1-C2-O3-C4 -172°; C2-O3-C4-C5 87°; O3-C4-C5-C6 -1°; C5-C6-C7-F8 122°; O3-C4-S10-C11 -61° | 0.051 |

C=CO[C@@H](/C=C\C(F)F)[S@](C)=O:

| conformer | shape | ΔE (eV) |
| --- | --- | --- |
| 1 | C1-C2-O3-C4 166°; C2-O3-C4-C5 162°; O3-C4-C5-C6 -164°; C5-C6-C7-F8 153°; O3-C4-S10-C11 -62° | 0.000 |
| 2 | C1-C2-O3-C4 7°; C2-O3-C4-C5 157°; O3-C4-C5-C6 2°; C5-C6-C7-F8 -159°; O3-C4-S10-C11 -66° | 0.036 |
| 3 | C1-C2-O3-C4 -16°; C2-O3-C4-C5 93°; O3-C4-C5-C6 4°; C5-C6-C7-F8 -158°; O3-C4-S10-C11 -64° | 0.040 |
| 4 | C1-C2-O3-C4 -174°; C2-O3-C4-C5 84°; O3-C4-C5-C6 -163°; C5-C6-C7-F8 159°; O3-C4-S10-C11 -63° | 0.041 |
| 5 | C1-C2-O3-C4 -2°; C2-O3-C4-C5 77°; O3-C4-C5-C6 35°; C5-C6-C7-F8 -95°; O3-C4-S10-C11 54° | 0.058 |